A relaxed molecule: calculated positions (Å); atoms in the order of the SMILES, hydrogens last

atom  x (Å)   y (Å)   z (Å)
C1    0.305   2.549   0.357
Si2   -0.699  0.986   0.252
C3    -1.690  0.740   1.813
C4    -1.862  1.057   -1.203
N5    0.395   -0.355  0.041
C6    1.771   -0.269  0.100
C7    2.574   -1.277  -0.315
C8    1.965   -2.393  -1.010
C9    0.639   -2.581  -0.932
C10   -0.138  -1.722  0.027
H11   -0.369  3.402   0.451
H12   0.963   2.556   1.227
H13   0.913   2.703   -0.535
H14   -2.424  1.538   1.937
H15   -1.044  0.736   2.692
H16   -2.234  -0.205  1.794
H17   -2.581  1.868   -1.079
H18   -2.430  0.132   -1.313
H19   -1.314  1.225   -2.130
H20   2.181   0.673   0.436
H21   3.645   -1.165  -0.262
H22   2.576   -3.017  -1.648
H23   0.130   -3.347  -1.499
H24   -1.192  -1.687  -0.247
H25   -0.079  -2.144  1.043

Bonds of each atom but hydrogen, with their lengths:
C1: Si2 1.861, H11 1.091, H12 1.091, H13 1.090
Si2: C1 1.861, C3 1.865, C4 1.864, N5 1.743
C3: Si2 1.865, H14 1.091, H15 1.091, H16 1.091
C4: Si2 1.864, H17 1.091, H18 1.091, H19 1.090
N5: Si2 1.743, C6 1.380, C10 1.467
C6: N5 1.380, C7 1.354, H20 1.081
C7: C6 1.354, C8 1.449, H21 1.078
C8: C7 1.449, C9 1.342, H22 1.082
C9: C8 1.342, C10 1.504, H23 1.080
C10: N5 1.467, C9 1.504, H24 1.090, H25 1.102

Double bonds: C6=C7, C8=C9

SMILES: C[Si](C)(C)N1C=CC=CC1